**Conformers, computed (gas phase, atoms numbered as in the SMILES, hydrogens last, from a machine-learned potential, ±0.4 kJ/mol)**

C#CC/C=C/N(C)CCl:

conformer	shape	relative energy (kJ/mol)
1	C2-C3-C4-C5 -3°; C4-C5-N6-C7 -8°; C5-N6-C8-Cl9 76°	0.00
2	C2-C3-C4-C5 118°; C4-C5-N6-C7 -8°; C5-N6-C8-Cl9 75°	2.06
3	C2-C3-C4-C5 2°; C4-C5-N6-C7 145°; C5-N6-C8-Cl9 74°	2.86
4	C2-C3-C4-C5 -125°; C4-C5-N6-C7 -8°; C5-N6-C8-Cl9 75°	2.89
5	C2-C3-C4-C5 -117°; C4-C5-N6-C7 145°; C5-N6-C8-Cl9 74°	5.63

C#CC/C=C\N(C)CCl:

conformer	shape	relative energy (kJ/mol)
1	C2-C3-C4-C5 84°; C4-C5-N6-C7 153°; C5-N6-C8-Cl9 81°	0.00
2	C2-C3-C4-C5 107°; C4-C5-N6-C7 -72°; C5-N6-C8-Cl9 70°	0.37
3	C2-C3-C4-C5 89°; C4-C5-N6-C7 4°; C5-N6-C8-Cl9 -79°	2.52
4	C2-C3-C4-C5 151°; C4-C5-N6-C7 -6°; C5-N6-C8-Cl9 79°	6.74
5	C2-C3-C4-C5 167°; C4-C5-N6-C7 175°; C5-N6-C8-Cl9 68°	7.10

C#CC/C=C/N(C)CF:

conformer	shape	relative energy (kJ/mol)
1	C2-C3-C4-C5 -3°; C4-C5-N6-C7 -8°; C5-N6-C8-F9 78°	0.00
2	C2-C3-C4-C5 118°; C4-C5-N6-C7 -7°; C5-N6-C8-F9 77°	2.06
3	C2-C3-C4-C5 124°; C4-C5-N6-C7 8°; C5-N6-C8-F9 -77°	2.66
4	C2-C3-C4-C5 3°; C4-C5-N6-C7 142°; C5-N6-C8-F9 73°	6.02
5	C2-C3-C4-C5 115°; C4-C5-N6-C7 -142°; C5-N6-C8-F9 -73°	8.49

C#CC/C=C\N(C)CF:

conformer	shape	relative energy (kJ/mol)
1	C2-C3-C4-C5 93°; C4-C5-N6-C7 147°; C5-N6-C8-F9 83°	0.00
2	C2-C3-C4-C5 -93°; C4-C5-N6-C7 0°; C5-N6-C8-F9 81°	3.35
3	C2-C3-C4-C5 -152°; C4-C5-N6-C7 146°; C5-N6-C8-F9 82°	4.11
4	C2-C3-C4-C5 102°; C4-C5-N6-C7 -34°; C5-N6-C8-F9 79°	6.06